Enthalpies of homolysis, computed (isolated molecules, 298.15 K, some bonds left out, from a machine-learned potential, ±0.03 eV)

C#Cc1cc(F)c(CC)c(C(=O)N(C)C=C)c1C(=C)S(N)(=O)=O

bond: radicals formed; enthalpy of homolysis (eV)
C-S: C#Cc1cc(F)c(CC)c(C(=O)N(C)C=C)c1[C]=C + N[S](=O)=O; 3.187
N-S: C#Cc1cc(F)c(CC)c(C(=O)N(C)C=C)c1C(=C)[S](=O)=O + amino radical, [NH2]; 3.291
C-C: C#Cc1cc(F)c([CH2])c(C(=O)N(C)C=C)c1C(=C)S(N)(=O)=O + methyl radical, [CH3]; 3.355
C-N: C#Cc1cc(F)c(CC)c(C(=O)[N]C=C)c1C(=C)S(N)(=O)=O + methyl radical, [CH3]; 3.465
C-N: C#Cc1cc(F)c(CC)c([C]=O)c1C(=C)S(N)(=O)=O + C=C[N]C; 3.688
C-H: C#Cc1cc(F)c([CH]C)c(C(=O)N(C)C=C)c1C(=C)S(N)(=O)=O + hydrogen atom, [H]; 3.842
C-H: C#Cc1cc(F)c(CC)c(C(=O)N([CH2])C=C)c1C(=C)S(N)(=O)=O + hydrogen atom, [H]; 4.129
C-C: C#Cc1cc(F)c(CC)[c]c1C(=C)S(N)(=O)=O + C=CN(C)[C]=O; 4.297
C-H: C#Cc1cc(F)c(C[CH2])c(C(=O)N(C)C=C)c1C(=C)S(N)(=O)=O + hydrogen atom, [H]; 4.446
N-H: C#Cc1cc(F)c(CC)c(C(=O)N(C)C=C)c1C(=C)S([NH])(=O)=O + hydrogen atom, [H]; 4.588
C-N: C#Cc1cc(F)c(CC)c(C(=O)[N]C)c1C(=C)S(N)(=O)=O + vinyl radical, [CH]=C; 4.652
C-C: C#Cc1cc(F)[c]c(C(=O)N(C)C=C)c1C(=C)S(N)(=O)=O + ethyl radical, [CH2]C; 4.655
C-H: C#Cc1cc(F)c(CC)c(C(=O)N(C)[C]=C)c1C(=C)S(N)(=O)=O + hydrogen atom, [H]; 4.729
C-H: [CH]=C(c1c(C#C)cc(F)c(CC)c1C(=O)N(C)C=C)S(N)(=O)=O + hydrogen atom, [H]; 4.884
C-H: [CH]=CN(C)C(=O)c1c(CC)c(F)cc(C#C)c1C(=C)S(N)(=O)=O + hydrogen atom, [H]; 4.912
C-H: C#Cc1[c]c(F)c(CC)c(C(=O)N(C)C=C)c1C(=C)S(N)(=O)=O + hydrogen atom, [H]; 5.054
C-C: C#Cc1[c]c(C(=O)N(C)C=C)c(CC)c(F)c1 + C=[C]S(N)(=O)=O; 5.142
C-F: C#Cc1c[c]c(CC)c(C(=O)N(C)C=C)c1C(=C)S(N)(=O)=O + fluorine atom, [F]; 5.464
C-H: [C]#Cc1cc(F)c(CC)c(C(=O)N(C)C=C)c1C(=C)S(N)(=O)=O + hydrogen atom, [H]; 5.707
C-C: [C]#C + C=CN(C)C(=O)c1c(C(=C)S(N)(=O)=O)[c]cc(F)c1CC; 6.028

C#Cc1cc(NN)ns1

N-N: C#Cc1cc([NH])ns1 + amino radical, [NH2]; 2.475
N-H: C#Cc1cc([N]N)ns1 + hydrogen atom, [H]; 3.222
N-H: C#Cc1cc(N[NH])ns1 + hydrogen atom, [H]; 3.556
C-N: C#Cc1c[c]ns1 + [NH]N; 3.765
C-H: C#Cc1[c]c(NN)ns1 + hydrogen atom, [H]; 5.089
C-H: [C]#Cc1cc(NN)ns1 + hydrogen atom, [H]; 5.690
C-C: [C]#C + NNc1c[c]sn1; 6.180

C#Cc1cc(O)c(Cl)c(CNN)n1

C-N: C#Cc1cc(O)c(Cl)c([CH2])n1 + [NH]N; 2.529
N-N: C#Cc1cc(O)c(Cl)c(C[NH])n1 + amino radical, [NH2]; 2.863
N-H: C#Cc1cc(O)c(Cl)c(C[N]N)n1 + hydrogen atom, [H]; 3.490
C-H: C#Cc1cc(O)c(Cl)c([CH]NN)n1 + hydrogen atom, [H]; 3.554
N-H: C#Cc1cc(O)c(Cl)c(CN[NH])n1 + hydrogen atom, [H]; 3.592
C-C: C#Cc1cc(O)c(Cl)[c]n1 + [CH2]NN; 4.129
O-H: C#Cc1cc([O])c(Cl)c(CNN)n1 + hydrogen atom, [H]; 4.178
C-Cl: C#Cc1cc(O)[c]c(CNN)n1 + chlorine atom, [Cl]; 4.281
C-O: C#Cc1c[c]c(Cl)c(CNN)n1 + hydroxyl radical, [OH]; 5.028
C-H: C#Cc1[c]c(O)c(Cl)c(CNN)n1 + hydrogen atom, [H]; 5.045
C-C: [C]#C + NNCc1n[c]cc(O)c1Cl; 5.818

C#Cc1cc(OB(O)O)cnc1NC(=O)CC

C-N: C#Cc1cc(OB(O)O)cnc1[NH] + CC[C]=O; 3.713
C-C: C#Cc1cc(OB(O)O)cnc1NC([CH2])=O + methyl radical, [CH3]; 3.728
C-C: C#Cc1cc(OB(O)O)cnc1N[C]=O + ethyl radical, [CH2]C; 3.799
N-H: C#Cc1cc(OB(O)O)cnc1[N]C(=O)CC + hydrogen atom, [H]; 4.247
C-H: C#Cc1cc(OB(O)O)cnc1NC(=O)C[CH2] + hydrogen atom, [H]; 4.443
C-H: C#Cc1cc(OB(O)O)[c]nc1NC(=O)CC + hydrogen atom, [H]; 4.695
C-N: C#Cc1[c]ncc(OB(O)O)c1 + CCC([NH])=O; 4.745
C-O: C#Cc1c[c]cnc1NC(=O)CC + [O]B(O)O; 4.810
B-O: C#Cc1cc([O])cnc1NC(=O)CC + O[B]O; 4.868
C-H: C#Cc1[c]c(OB(O)O)cnc1NC(=O)CC + hydrogen atom, [H]; 5.008
O-H: C#Cc1cc(OB([O])O)cnc1NC(=O)CC + hydrogen atom, [H]; 5.224
C-H: [C]#Cc1cc(OB(O)O)cnc1NC(=O)CC + hydrogen atom, [H]; 5.563
C-C: [C]#C + CCC(=O)Nc1[c]cc(OB(O)O)cn1; 6.110
B-O: C#Cc1cc(O[B]O)cnc1NC(=O)CC + hydroxyl radical, [OH]; 6.483

C#Cc1cc(OC)co1

C-O: C#Cc1cc([O])co1 + methyl radical, [CH3]; 2.633
C-H: C#Cc1cc(O[CH2])co1 + hydrogen atom, [H]; 4.268
C-O: C#Cc1c[c]co1 + methoxy radical, C[O]; 4.558
C-H: C#Cc1cc(OC)[c]o1 + hydrogen atom, [H]; 5.229
C-H: C#Cc1[c]c(OC)co1 + hydrogen atom, [H]; 5.272
C-H: [C]#Cc1cc(OC)co1 + hydrogen atom, [H]; 5.381
C-C: [C]#C + COc1c[c]oc1; 6.337

C#Cc1cc(S(C)(=O)=O)c(Nc2ccc(C)cc2)s1

C-S: C#Cc1cc([S](=O)=O)c(Nc2ccc(C)cc2)s1 + methyl radical, [CH3]; 3.127
N-H: C#Cc1cc(S(C)(=O)=O)c([N]c2ccc(C)cc2)s1 + hydrogen atom, [H]; 3.583
C-N: C#Cc1cc(S(C)(=O)=O)c([NH])s1 + Cc1cc[c]cc1; 3.713
C-H: C#Cc1cc(S(C)(=O)=O)c(Nc2ccc([CH2])cc2)s1 + hydrogen atom, [H]; 3.846
C-S: C#Cc1c[c]c(Nc2ccc(C)cc2)s1 + C[S](=O)=O; 3.940
C-N: C#Cc1cc(S(C)(=O)=O)[c]s1 + Cc1ccc([NH])cc1; 4.257
C-H: C#Cc1cc(S([CH2])(=O)=O)c(Nc2ccc(C)cc2)s1 + hydrogen atom, [H]; 4.483
C-C: C#Cc1cc(S(C)(=O)=O)c(Nc2cc[c]cc2)s1 + methyl radical, [CH3]; 4.514
C-H: C#Cc1cc(S(C)(=O)=O)c(Nc2c[c]c(C)cc2)s1 + hydrogen atom, [H]; 4.886
C-H: C#Cc1cc(S(C)(=O)=O)c(Nc2[c]cc(C)cc2)s1 + hydrogen atom, [H]; 4.937
C-H: C#Cc1[c]c(S(C)(=O)=O)c(Nc2ccc(C)cc2)s1 + hydrogen atom, [H]; 5.103
C-H: [C]#Cc1cc(S(C)(=O)=O)c(Nc2ccc(C)cc2)s1 + hydrogen atom, [H]; 5.263
C-C: [C]#C + Cc1ccc(Nc2s[c]cc2S(C)(=O)=O)cc1; 6.276

C#Cc1cc(S(C)(=O)=O)c[nH]1

C-S: C#Cc1cc([S](=O)=O)c[nH]1 + methyl radical, [CH3]; 3.137
C-S: C#Cc1c[c]c[nH]1 + C[S](=O)=O; 3.918
N-H: C#CC1=CC(S(C)(=O)=O)=C[N]1 + hydrogen atom, [H]; 4.171
C-H: C#Cc1cc(S([CH2])(=O)=O)c[nH]1 + hydrogen atom, [H]; 4.514
C-H: C#Cc1[c]c(S(C)(=O)=O)c[nH]1 + hydrogen atom, [H]; 5.280
C-H: C#Cc1cc(S(C)(=O)=O)[c][nH]1 + hydrogen atom, [H]; 5.297
C-H: [C]#Cc1cc(S(C)(=O)=O)c[nH]1 + hydrogen atom, [H]; 5.446
C-C: [C]#C + CS(=O)(=O)c1c[c][nH]c1; 6.395

C#Cc1cc(S(N)(=O)=O)cc2cncnc12

N-S: C#Cc1cc([S](=O)=O)cc2cncnc12 + amino radical, [NH2]; 3.359
C-S: C#Cc1c[c]cc2cncnc12 + N[S](=O)=O; 3.649
C-H: C#Cc1cc(S(N)(=O)=O)cc2[c]ncnc12 + hydrogen atom, [H]; 4.599
N-H: C#Cc1cc(S([NH])(=O)=O)cc2cncnc12 + hydrogen atom, [H]; 4.623
C-H: C#Cc1cc(S(N)(=O)=O)cc2cn[c]nc12 + hydrogen atom, [H]; 4.732
C-H: C#Cc1[c]c(S(N)(=O)=O)cc2cncnc12 + hydrogen atom, [H]; 5.003
C-H: C#Cc1cc(S(N)(=O)=O)[c]c2cncnc12 + hydrogen atom, [H]; 5.009
C-H: [C]#Cc1cc(S(N)(=O)=O)cc2cncnc12 + hydrogen atom, [H]; 5.743
C-C: [C]#C + NS(=O)(=O)c1c[c]c2ncncc2c1; 6.099